Computed geometry and vibrations (isolated molecules, Å, at the energy minimum)

N=C(C[N+](=O)[O-])OCCl, C3H5ClN2O3

14
N=C(C[N+](=O)[O-])OCCl
H 0.077 1.825 0.753
N -0.632 -0.993 -0.783
O 1.298 -0.189 0.136
C 1.948 -1.259 -0.534
O -2.006 2.534 -0.155
Cl 3.653 -1.157 -0.121
H -1.637 -0.848 -0.769
C -0.038 -0.164 -0.044
N -1.917 1.411 0.306
C -0.586 0.970 0.796
O -2.832 0.603 0.396
H 1.837 -1.156 -1.608
H -0.721 0.636 1.822
H 1.556 -2.212 -0.196

Vibrational wavenumbers, cm⁻¹: 30, 51, 75, 121, 160, 218, 314, 404, 442, 543, 597, 678, 781, 846, 891, 953, 968, 1001, 1014, 1042, 1126, 1221, 1249, 1307, 1353, 1406, 1426, 1466, 1514, 1617, 1734, 3107, 3108, 3179, 3190, 3526
Zero-point energy: 61.0 kcal/mol
Entropy at 298.15 K (vibrations below 60 cm^-1 counted as 60): 406.8 J/(mol K)
Rotational constants (GHz): 4.613, 0.522, 0.490

NCCC[C@@H](Cl)CCl, C5H11Cl2N

19
NCCC[C@@H](Cl)CCl
H 3.492 -1.189 0.703
H 0.376 -0.056 -1.018
C -0.871 0.534 0.622
C 2.605 -1.147 0.082
Cl 3.082 -0.387 -1.462
H 2.263 -2.154 -0.140
H -1.725 2.013 -1.498
Cl 1.318 -1.045 2.399
H -0.490 1.560 0.669
N -1.945 1.026 -1.527
C 0.190 -0.368 0.010
H -2.529 -0.503 -0.253
H -2.927 1.088 0.381
C 1.510 -0.340 0.751
C -2.168 0.524 -0.171
H -0.169 -1.400 -0.023
H -2.786 0.935 -2.081
H -1.077 0.228 1.648
H 1.850 0.681 0.909

Vibrational wavenumbers, cm⁻¹: 34, 67, 108, 152, 161, 190, 236, 271, 308, 404, 436, 503, 685, 762, 794, 839, 871, 926, 964, 1004, 1056, 1089, 1113, 1124, 1147, 1202, 1254, 1269, 1299, 1322, 1329, 1348, 1386, 1421, 1428, 1484, 1491, 1500, 1520, 1660, 2994, 3016, 3036, 3066, 3085, 3094, 3101, 3110, 3169, 3502, 3589
Zero-point energy: 101.4 kcal/mol
Entropy at 298.15 K (vibrations below 60 cm^-1 counted as 60): 420.1 J/(mol K)
Rotational constants (GHz): 1.379, 0.824, 0.534